# Calculated bond lengths and angles (gas phase, atoms numbered as in the SMILES, hydrogens last)

## C#C[C@@H]1CCC[C@H]1SC

bond,length (Å)
C1#C2,1.207
C2-C3,1.460
C3-C4,1.550
C4-C5,1.526
C5-C6,1.525
C6-C7,1.531
C7-S8,1.801
S8-C9,1.801
C7-C3,1.562

angle,value (degrees)
C1-C2-C3,178.8
C2-C3-C4,112.4
C2-C3-C7,111.4
C4-C3-C7,105.1
C3-C4-C5,104.6
C4-C5-C6,102.7
C5-C6-C7,103.3
C6-C7-S8,110.6
C6-C7-C3,105.5
S8-C7-C3,114.5
C7-S8-C9,99.4

## O=C=C(CCO)CCc1ccccc1

bond,length (Å)
O1=C2,1.168
C2=C3,1.314
C3-C4,1.510
C4-C5,1.525
C5-O6,1.412
C3-C7,1.515
C7-C8,1.534
C8-C9,1.505
C9:C10,1.395
C10:C11,1.393
C11:C12,1.390
C12:C13,1.391
C13:C14,1.390
C14:C9,1.396

angle,value (degrees)
O1-C2-C3,179.0
C2-C3-C4,119.4
C2-C3-C7,119.7
C4-C3-C7,120.8
C3-C4-C5,112.0
C4-C5-O6,112.2
C3-C7-C8,113.9
C7-C8-C9,111.7
C8-C9-C10,121.3
C8-C9-C14,120.1
C10-C9-C14,118.5
C9-C10-C11,120.8
C10-C11-C12,120.1
C11-C12-C13,119.6

## C#CC[C@@H](O)O[C@H](O)[C@H](C(=O)CS(N)(=O)=O)c1cnoc1

bond,length (Å)
C1#C2,1.206
C2-C3,1.462
C3-C4,1.523
C4-O5,1.392
C4-O6,1.415
O6-C7,1.412
C7-O8,1.387
C7-C9,1.542
C9-C10,1.527
C10=O11,1.214
C10-C12,1.511
C12-S13,1.775
S13-N14,1.636
S13=O15,1.426
S13=O16,1.428
C9-C17,1.493
C17:C18,1.427
C18:N19,1.306
N19:O20,1.392
O20:C21,1.338
C21:C17,1.357

angle,value (degrees)
C1-C2-C3,176.6
C2-C3-C4,110.3
C3-C4-O5,113.3
C3-C4-O6,105.1
O5-C4-O6,111.5
C4-O6-C7,115.6
O6-C7-O8,112.5
O6-C7-C9,103.4
O8-C7-C9,112.8
C7-C9-C10,104.9
C7-C9-C17,112.4
C10-C9-C17,115.7
C9-C10-O11,119.1
C9-C10-C12,118.7

## C#CCC[C@@](N)(C#N)Oc1ccccc1

bond,length (Å)
C1#C2,1.206
C2-C3,1.463
C3-C4,1.531
C4-C5,1.532
C5-N6,1.425
C5-C7,1.487
C7#N8,1.156
C5-O9,1.443
O9-C10,1.383
C10:C11,1.390
C11:C12,1.391
C12:C13,1.391
C13:C14,1.391
C14:C15,1.390
C15:C10,1.390

angle,value (degrees)
C1-C2-C3,179.5
C2-C3-C4,115.2
C3-C4-C5,114.4
C4-C5-N6,111.8
C4-C5-C7,108.5
C4-C5-O9,104.7
N6-C5-C7,107.4
N6-C5-O9,116.2
C7-C5-O9,108.0
C5-C7-N8,178.2
C5-O9-C10,116.0
O9-C10-C11,120.4
O9-C10-C15,118.7
C11-C10-C15,120.9

## C[C@@H](N(C)c1cccnc1)N(C)[C@@H]1Cc2ncnnc2C1

bond,length (Å)
C1-C2,1.524
C2-N3,1.454
N3-C4,1.449
N3-C5,1.392
C5:C6,1.403
C6:C7,1.384
C7:C8,1.390
C8:N9,1.331
N9:C10,1.334
C2-N11,1.470
N11-C12,1.457
N11-C13,1.459
C13-C14,1.556
C14-C15,1.496
C15:N16,1.315
N16:C17,1.349
C17:N18,1.325
N18:N19,1.345
N19:C20,1.316
C20-C21,1.497
C10:C5,1.405
C21-C13,1.544
C20:C15,1.405

angle,value (degrees)
C1-C2-N3,110.5
C1-C2-N11,111.3
N3-C2-N11,110.6
C2-N3-C4,116.0
C2-N3-C5,120.1
C4-N3-C5,118.1
N3-C5-C6,122.1
N3-C5-C10,121.5
C6-C5-C10,116.3
C5-C6-C7,119.4
C6-C7-C8,119.4
C7-C8-N9,122.4
C8-N9-C10,118.1
N9-C10-C5,124.3

## C[C@@H](N(C)c1cccnc1)N(C)[C@H]1Cc2ncnnc2C1

bond,length (Å)
C1-C2,1.523
C2-N3,1.458
N3-C4,1.448
N3-C5,1.389
C5:C6,1.403
C6:C7,1.384
C7:C8,1.390
C8:N9,1.332
N9:C10,1.334
C2-N11,1.466
N11-C12,1.459
N11-C13,1.461
C13-C14,1.560
C14-C15,1.496
C15:N16,1.314
N16:C17,1.349
C17:N18,1.325
N18:N19,1.346
N19:C20,1.316
C20-C21,1.497
C10:C5,1.406
C21-C13,1.549
C20:C15,1.404

angle,value (degrees)
C1-C2-N3,110.2
C1-C2-N11,113.3
N3-C2-N11,109.0
C2-N3-C4,116.2
C2-N3-C5,120.5
C4-N3-C5,118.4
N3-C5-C6,122.2
N3-C5-C10,121.4
C6-C5-C10,116.4
C5-C6-C7,119.3
C6-C7-C8,119.4
C7-C8-N9,122.4
C8-N9-C10,118.1
N9-C10-C5,124.4